Reaction enthalpies from bond strengths (computed, gas phase, 298.15 K, bond dissociation enthalpies in kJ/mol, from a machine-learned potential, ±2 kJ/mol):

CSc1ccc(C2CC2)nc1 + chlorine, ClCl -> hydrogen chloride, Cl + ClCSc1ccc(C2CC2)nc1: ΔH -114.6 kJ/mol
  broken: H-C in CSc1ccc(C2CC2)nc1 392.3, Cl-Cl in chlorine, ClCl 242.0
  formed: H-Cl in hydrogen chloride, Cl 431.1, C-Cl in ClCSc1ccc(C2CC2)nc1 317.8

O=C(O)CC=CC(=O)CS + hydrogen chloride, Cl -> O=C(O)CC=CCl + O=CCS: ΔH 58.8 kJ/mol
  broken: C-C in O=C(O)CC=CC(=O)CS 404.0, Cl-H in hydrogen chloride, Cl 431.1
  formed: C-Cl in O=C(O)CC=CCl 401.1, C-H in O=CCS 375.2

C=CC=C(C=O)c1ccccc1 + hydrogen sulfide, S -> C=CC=C(S)C=O + benzene, c1ccccc1: ΔH 14.9 kJ/mol
  broken: C-C in C=CC=C(C=O)c1ccccc1 491.2, S-H in hydrogen sulfide, S 380.5
  formed: C-S in C=CC=C(S)C=O 385.8, C-H in benzene, c1ccccc1 471.0